Conformers (computed, gas phase, atoms numbered as in the SMILES, hydrogens last, ±0.004 eV):

**CN(CS(=O)(=O)N[C@@H]1NCN[C@@H]2SCC[C@H]12)c1cnc[nH]1**

conformer: shape | relative energy (eV)
- 1: C1-N2-C3-S4 121°; N2-C3-S4-O5 54°; C3-S4-N7-C8 -97°; S4-N7-C8-N9 -80°; C1-N2-C17-C18 11°; N7 on C8 equatorial; S13 on C12 equatorial; C15 on C16 axial; hydrogen bond N21-H···O5 2.05 Å | 0.000
- 2: C1-N2-C3-S4 96°; N2-C3-S4-O5 166°; C3-S4-N7-C8 91°; S4-N7-C8-N9 -64°; C1-N2-C17-C18 -1°; hydrogen bond N21-H···N9 1.95 Å | 0.039
- 3: C1-N2-C3-S4 -116°; N2-C3-S4-O5 -68°; C3-S4-N7-C8 -101°; S4-N7-C8-N9 -78°; C1-N2-C17-C18 -15°; N7 on C8 equatorial; S13 on C12 equatorial; C15 on C16 axial; hydrogen bond N21-H···O5 2.08 Å | 0.042
- 4: C1-N2-C3-S4 127°; N2-C3-S4-O5 63°; C3-S4-N7-C8 172°; S4-N7-C8-N9 -167°; C1-N2-C17-C18 6°; N7 on C8 equatorial; S13 on C12 equatorial; C15 on C16 axial; hydrogen bond N21-H···O5 1.99 Å | 0.111
- 5: C1-N2-C3-S4 69°; N2-C3-S4-O5 -50°; C3-S4-N7-C8 -104°; S4-N7-C8-N9 -80°; C1-N2-C17-C18 -3° | 0.170

**CN(CS(=O)(=O)N[C@@H]1NCN[C@H]2SCC[C@@H]12)c1cnc[nH]1**

- 1: C1-N2-C3-S4 75°; N2-C3-S4-O5 -168°; C3-S4-N7-C8 78°; S4-N7-C8-N9 -102°; C1-N2-C17-C18 5°; N7 on C8 equatorial; S13 on C12 axial; C15 on C16 equatorial; hydrogen bond N21-H···N9 2.10 Å | 0.000
- 2: C1-N2-C3-S4 60°; N2-C3-S4-O5 -73°; C3-S4-N7-C8 72°; S4-N7-C8-N9 -81°; C1-N2-C17-C18 93°; N7 on C8 equatorial; S13 on C12 axial; C15 on C16 equatorial; hydrogen bond N21-H···O6 1.99 Å | 0.079
- 3: C1-N2-C3-S4 58°; N2-C3-S4-O5 -79°; C3-S4-N7-C8 70°; S4-N7-C8-N9 -81°; C1-N2-C17-C18 97°; N7 on C8 equatorial; S13 on C12 axial; C15 on C16 equatorial; hydrogen bond N21-H···O6 1.99 Å | 0.081
- 4: C1-N2-C3-S4 119°; N2-C3-S4-O5 -66°; C3-S4-N7-C8 75°; S4-N7-C8-N9 -78°; C1-N2-C17-C18 10°; hydrogen bond N21-H···O6 2.02 Å | 0.171
- 5: C1-N2-C3-S4 63°; N2-C3-S4-O5 -57°; C3-S4-N7-C8 68°; S4-N7-C8-N9 -132°; C1-N2-C17-C18 167° | 0.218